# Tautomeric equilibria (calculated, gas phase, 298.15 K, ±1.4 kJ/mol)

{"tautomer_a": "C=C(O)ON=CF", "tautomer_b": "CC(=O)ON=CF", "delta_h_a_to_b_kj_per_mol": -97, "delta_g_a_to_b_kj_per_mol": -101}